## Geometry and vibrations, calculated (isolated molecules, Å, at the energy minimum)

### N#C[C@@H]1O[C@@H]1F, C3H2FNO

Harmonic vibrations (cm^-1): 139, 210, 368, 490, 572, 647, 808, 867, 1017, 1079, 1164, 1173, 1290, 1375, 1464, 2304, 3182, 3196
Zero-point energy: 30.5 kcal/mol
Entropy at 298.15 K (vibrations below 60 cm^-1 counted as 60): 308.5 J/(mol K)
Rotational constants (GHz): 7.301, 3.015, 2.393

8
C3H2FNO
N -2.173 -0.094 -1.447
C -1.198 0.177 -0.889
C -0.001 0.566 -0.177
O 1.213 -0.125 -0.551
C 0.671 -0.405 0.687
F 0.135 -1.626 0.821
H 0.110 1.627 -0.003
H 1.242 -0.120 1.559

### N#C[C@@H]1O[C@H]1F, C3H2FNO

Harmonic vibrations (cm^-1): 160, 184, 375, 464, 526, 600, 839, 962, 994, 1075, 1160, 1172, 1279, 1350, 1473, 2302, 3190, 3196
Zero-point energy: 30.5 kcal/mol
Entropy at 298.15 K (vibrations below 60 cm^-1 counted as 60): 308.9 J/(mol K)
Rotational constants (GHz): 12.918, 2.119, 1.978

8
C3H2FNO
N 0.533 -1.711 -1.976
C 0.071 -1.004 -1.186
C -0.502 -0.138 -0.181
O -0.192 1.269 -0.301
C 0.349 0.580 0.766
F -0.163 0.885 1.969
H -1.520 -0.353 0.112
H 1.424 0.473 0.798

### C1CS[C@@H]2SCNC[C@@H]2C1, C7H13NS2

Harmonic vibrations (cm^-1): 84, 128, 171, 224, 264, 290, 307, 340, 399, 416, 454, 561, 611, 667, 687, 713, 785, 800, 840, 855, 895, 920, 939, 976, 1013, 1036, 1073, 1098, 1106, 1166, 1195, 1196, 1208, 1222, 1268, 1290, 1303, 1310, 1338, 1339, 1372, 1386, 1396, 1410, 1468, 1486, 1490, 1495, 1501, 1511, 3012, 3022, 3032, 3033, 3039, 3046, 3064, 3065, 3086, 3106, 3115, 3126, 3524
Zero-point energy: 124.8 kcal/mol
Entropy at 298.15 K (vibrations below 60 cm^-1 counted as 60): 397.8 J/(mol K)
Rotational constants (GHz): 1.630, 0.873, 0.719

23
C7H13NS2
C -0.883 0.718 1.879
C -1.675 1.578 0.906
S -1.671 0.907 -0.777
C 0.134 0.880 -0.977
S 0.561 0.391 -2.668
C 0.900 -1.394 -2.353
N 0.074 -1.967 -1.332
C 0.397 -1.467 0.002
C 0.817 0.012 0.077
C 0.587 0.580 1.482
H -0.935 1.168 2.873
H -1.357 -0.261 1.951
H -1.273 2.593 0.872
H -2.722 1.645 1.200
H 0.482 1.910 -0.872
H 0.736 -1.884 -3.309
H 1.946 -1.514 -2.074
H -0.898 -1.769 -1.537
H -0.477 -1.642 0.624
H 1.209 -2.070 0.416
H 1.890 0.078 -0.133
H 1.099 -0.057 2.207
H 1.060 1.564 1.542

### N[C@@H](CCO)C(F)(F)F, C4H8F3NO

Harmonic vibrations (cm^-1): 63, 82, 125, 186, 244, 258, 310, 342, 414, 450, 512, 519, 579, 604, 685, 786, 866, 912, 944, 1000, 1038, 1099, 1155, 1173, 1191, 1214, 1252, 1298, 1328, 1357, 1409, 1417, 1426, 1432, 1494, 1515, 1668, 3041, 3050, 3082, 3105, 3119, 3505, 3592, 3798
Zero-point energy: 83.8 kcal/mol
Entropy at 298.15 K (vibrations below 60 cm^-1 counted as 60): 397.5 J/(mol K)
Rotational constants (GHz): 2.940, 0.957, 0.893

17
C4H8F3NO
N -0.604 0.506 1.268
C 0.399 0.434 0.218
C -0.026 -0.528 -0.887
C -0.596 -1.822 -0.314
O 0.205 -2.351 0.725
C 0.735 1.798 -0.355
F 1.157 2.634 0.605
F -0.326 2.377 -0.934
F 1.703 1.727 -1.273
H -1.488 0.828 0.894
H -0.324 1.163 1.984
H 1.324 0.069 0.664
H -0.781 -0.059 -1.523
H 0.840 -0.742 -1.510
H -1.614 -1.656 0.041
H -0.635 -2.578 -1.096
H 0.032 -1.801 1.495

### CC(=O)OC[C@@](N)(C#N)P(C)C, C7H13N2O2P

Harmonic vibrations (cm^-1): 51, 64, 78, 91, 104, 131, 151, 173, 183, 216, 242, 247, 260, 278, 297, 343, 356, 410, 481, 519, 565, 596, 628, 658, 700, 735, 838, 843, 869, 889, 909, 932, 983, 996, 1034, 1071, 1086, 1113, 1188, 1255, 1300, 1318, 1324, 1335, 1397, 1416, 1466, 1472, 1479, 1480, 1488, 1488, 1499, 1651, 1811, 2275, 3030, 3036, 3065, 3071, 3115, 3122, 3141, 3142, 3145, 3148, 3183, 3482, 3574
Zero-point energy: 125.8 kcal/mol
Entropy at 298.15 K (vibrations below 60 cm^-1 counted as 60): 508.3 J/(mol K)
Rotational constants (GHz): 1.238, 0.590, 0.537

25
C7H13N2O2P
C -3.515 0.171 -0.790
C -2.362 0.633 0.044
O -2.280 0.546 1.240
O -1.396 1.171 -0.740
C -0.184 1.561 -0.095
C 0.918 0.546 -0.446
N 1.114 0.374 -1.884
C 2.161 1.032 0.152
N 3.126 1.411 0.667
P 0.500 -1.176 0.220
C 2.111 -1.996 -0.067
C 0.610 -0.888 2.026
H -3.832 0.963 -1.464
H -4.330 -0.132 -0.144
H -3.190 -0.674 -1.395
H -0.337 1.640 0.979
H 0.083 2.534 -0.505
H 0.218 0.149 -2.299
H 1.436 1.238 -2.303
H 2.041 -3.014 0.316
H 2.931 -1.482 0.434
H 2.307 -2.038 -1.135
H 0.598 -1.864 2.510
H 1.529 -0.371 2.307
H -0.259 -0.331 2.370

### COC(=O)c1ncco1, C5H5NO3

Harmonic vibrations (cm^-1): 55, 116, 154, 160, 235, 323, 396, 502, 624, 666, 785, 802, 825, 884, 928, 954, 1013, 1118, 1144, 1161, 1186, 1204, 1238, 1329, 1418, 1482, 1498, 1507, 1536, 1593, 1800, 3069, 3152, 3189, 3279, 3308
Zero-point energy: 63.8 kcal/mol
Entropy at 298.15 K (vibrations below 60 cm^-1 counted as 60): 371.6 J/(mol K)
Rotational constants (GHz): 4.853, 1.100, 0.902

14
C5H5NO3
C -2.530 -0.480 1.373
O -1.323 -0.674 0.623
C -0.603 0.432 0.462
O -0.888 1.520 0.887
C 0.624 0.161 -0.324
N 1.032 -0.955 -0.836
C 2.222 -0.620 -1.459
C 2.456 0.700 -1.277
O 1.434 1.217 -0.547
H -3.006 -1.452 1.404
H -2.297 -0.129 2.374
H -3.166 0.248 0.878
H 2.813 -1.346 -1.986
H 3.233 1.379 -1.572